Reaction enthalpies from bond strengths (computed, isolated molecules, 298.15 K, bond dissociation enthalpies in kcal/mol, ±0.6 kcal/mol)

CN(C)c1ccccc1C(=O)O + N → CN(C)c1ccccc1C(N)=O + O: ΔH -0.7 kcal/mol
  broken: C-O in CN(C)c1ccccc1C(=O)O 110.3, N-H in N 107.2
  formed: C-N in CN(C)c1ccccc1C(N)=O 99.6, O-H in O 118.6